## Reaction energies (computed, gas phase, 298.15 K, from a machine-learned potential, ±2 kJ/mol)

| reaction | ΔH (kJ/mol) |
| --- | --- |
| NC(=O)c1ncccn1 + O[N+](=O)[O-] (nitric acid) ⇌ NC(=O)c1nccc([N+](=O)[O-])n1 + O (water) | -109.2 |
| NC(=O)c1ncccn1 + ClCl (chlorine) ⇌ NC(=O)c1ncc(Cl)cn1 + Cl (hydrogen chloride) | -113.8 |
| CC(C)(C)CC=N + C (methane) ⇌ CC(C)C (isobutane) + CCC=N | 20.1 |
| CC(C)(C)CC=N + ClCl (chlorine) ⇌ CC(C)(CCl)CC=N + Cl (hydrogen chloride) | -119.6 |
| O=C1CC(CO)CN1 + C (methane) ⇌ CC1CNC(=O)C1 + CO (methanol) | 24.5 |
| O=C1CC(CO)CN1 + ClCl (chlorine) ⇌ O=C1CC(CO)C(Cl)N1 + Cl (hydrogen chloride) | -138.5 |
| ClC1C=CC=C1 + BrBr (bromine) ⇌ ClC1C=CC(Br)C1Br | -111.6 |
| ClC1C=CC=C1 + Br (hydrogen bromide) ⇌ ClC1C=CC(Br)C1 | -69.6 |
| NCOCC(F)(F)F + ClCl (chlorine) ⇌ NCOC(Cl)C(F)(F)F + Cl (hydrogen chloride) | -122.6 |
| NCOCC(F)(F)F + C (methane) ⇌ CCOCN + FC(F)F (fluoroform) | 23.0 |
| SC1CS1 + OO (hydrogen peroxide) ⇌ O=S1CC1S + O (water) | -214.2 |
| SC1CS1 + ClCl (chlorine) ⇌ SC1(Cl)CS1 + Cl (hydrogen chloride) | -105.8 |
| C=Cc1ccc(C#N)o1 + Br (hydrogen bromide) ⇌ CC(Br)c1ccc(C#N)o1 | -58.9 |
| C=Cc1ccc(C#N)o1 + O (water) ⇌ N#Cc1ccc(CCO)o1 | -27.0 |
| O=S(=O)(CCO)NCS + C (methane) ⇌ CCS(=O)(=O)NCS + CO (methanol) | 25.7 |
| O=S(=O)(CCO)NCS ⇌ O=CCS(=O)(=O)NCS + [H][H] (hydrogen) | 88.8 |